Relaxed molecules: calculated positions (Å); atoms in the order of the SMILES, hydrogens last

atom x y z
C1 0.211 3.703 1.847
C2 0.151 2.293 2.219
C3 0.099 1.128 2.529
C4 0.002 -0.286 2.883
C5 -1.117 -1.005 2.131
O6 -2.061 -1.461 2.744
C7 -1.031 -1.155 0.666
C8 0.010 -0.746 -0.068
C9 0.167 -0.867 -1.558
C10 1.439 -1.674 -1.838
C11 0.338 0.547 -2.124
C12 -1.026 -1.544 -2.220
H13 -0.785 4.139 1.834
H14 0.818 4.262 2.557
H15 0.649 3.823 0.858
H16 -0.216 -0.401 3.943
H17 0.951 -0.787 2.676
H18 -1.889 -1.644 0.221
H19 0.839 -0.251 0.431
H20 1.619 -1.728 -2.912
H21 1.348 -2.689 -1.452
H22 2.308 -1.207 -1.371
H23 0.515 0.500 -3.199
H24 1.185 1.053 -1.661
H25 -0.555 1.146 -1.946
H26 -0.863 -1.603 -3.296
H27 -1.945 -0.983 -2.048
H28 -1.166 -2.557 -1.844

Bonds of each atom but hydrogen, with their lengths:
C1: C2 1.459, H13 1.087, H14 1.089, H15 1.088
C2: C1 1.459, C3 1.207
C3: C2 1.207, C4 1.461
C4: C3 1.461, C5 1.528, H16 1.088, H17 1.093
C5: C4 1.528, O6 1.214, C7 1.475
O6: C5 1.214
C7: C5 1.475, C8 1.338, H18 1.083
C8: C7 1.338, C9 1.503, H19 1.087
C9: C8 1.503, C10 1.532, C11 1.533, C12 1.523
C10: C9 1.532, H20 1.090, H21 1.090, H22 1.091
C11: C9 1.533, H23 1.090, H24 1.090, H25 1.090
C12: C9 1.523, H26 1.090, H27 1.090, H28 1.090

Double bonds: C5=O6, C7=C8
Triple bond: C2#C3

SMILES: CC#CCC(=O)/C=C/C(C)(C)C

atom x y z
C1 1.969 -0.451 -1.866
O2 1.389 -1.719 -1.618
O3 0.844 -1.636 -0.265
C4 -0.475 -1.301 -0.388
C5 -1.023 -0.429 0.461
S6 -0.121 0.391 1.711
C7 -1.287 1.718 2.064
H8 2.765 -0.246 -1.152
H9 1.216 0.337 -1.827
H10 2.375 -0.527 -2.873
H11 -1.030 -1.839 -1.143
H12 -2.093 -0.276 0.433
H13 -0.861 2.299 2.879
H14 -1.422 2.362 1.199
H15 -2.244 1.314 2.385

Bonds of each atom but hydrogen, with their lengths:
C1: O2 1.416, H8 1.089, H9 1.091, H10 1.088
O2: C1 1.416, O3 1.461
O3: O2 1.461, C4 1.366
C4: O3 1.366, C5 1.335, H11 1.081
C5: C4 1.335, S6 1.746, H12 1.081
S6: C5 1.746, C7 1.801
C7: S6 1.801, H13 1.088, H14 1.087, H15 1.087

Double bond: C4=C5

SMILES: COO/C=C\SC

atom x y z
O1 -1.628 -0.304 0.211
C2 -0.572 0.209 -0.013
C3 -0.199 1.013 -1.240
O4 -1.243 1.011 -2.194
C5 -1.144 0.059 -3.139
F6 -0.095 0.265 -3.944
F7 -2.240 0.083 -3.865
F8 -0.990 -1.162 -2.622
O9 0.484 0.179 0.824
C10 0.239 -0.523 2.035
C11 1.521 -0.482 2.828
F12 1.343 -1.132 3.980
F13 1.891 0.766 3.111
F14 2.526 -1.066 2.176
H15 0.736 0.639 -1.655
H16 -0.046 2.046 -0.940
H17 -0.554 -0.047 2.609
H18 -0.028 -1.558 1.837

Bonds of each atom but hydrogen, with their lengths:
O1: C2 1.195
C2: O1 1.195, C3 1.514, O9 1.348
C3: C2 1.514, O4 1.414, H15 1.089, H16 1.087
O4: C3 1.414, C5 1.345
C5: O4 1.345, F6 1.338, F7 1.315, F8 1.335
F6: C5 1.338
F7: C5 1.315
F8: C5 1.335
O9: C2 1.348, C10 1.421
C10: O9 1.421, C11 1.508, H17 1.089, H18 1.087
C11: C10 1.508, F12 1.335, F13 1.332, F14 1.333
F12: C11 1.335
F13: C11 1.332
F14: C11 1.333

Double bond: O1=C2

SMILES: O=C(COC(F)(F)F)OCC(F)(F)F

atom x y z
C1 0.666 4.480 2.317
C2 1.320 3.596 1.567
C3 1.350 2.130 1.855
C4 0.971 1.297 0.655
O5 0.892 1.703 -0.476
O6 0.758 0.019 1.015
C7 0.414 -0.897 -0.047
C8 0.804 -2.272 0.437
C9 -1.081 -0.761 -0.331
C10 -1.505 -1.623 -1.432
C11 -1.823 -2.338 -2.350
C12 -2.221 -3.194 -3.464
H13 0.100 4.171 3.188
H14 0.678 5.533 2.081
H15 1.865 3.925 0.693
H16 0.696 1.871 2.687
H17 2.357 1.813 2.141
H18 0.975 -0.614 -0.937
H19 0.278 -2.507 1.362
H20 1.875 -2.322 0.621
H21 0.538 -3.014 -0.313
H22 -1.296 0.279 -0.576
H23 -1.631 -1.013 0.579
H24 -2.228 -2.634 -4.396
H25 -1.533 -4.029 -3.574
H26 -3.219 -3.596 -3.301

Bonds of each atom but hydrogen, with their lengths:
C1: C2 1.331, H13 1.084, H14 1.079
C2: C1 1.331, C3 1.494, H15 1.081
C3: C2 1.494, C4 1.509, H16 1.090, H17 1.094
C4: C3 1.509, O5 1.204, O6 1.345
O5: C4 1.204
O6: C4 1.345, C7 1.444
C7: O6 1.444, C8 1.509, C9 1.528, H18 1.089
C8: C7 1.509, H19 1.090, H20 1.088, H21 1.088
C9: C7 1.528, C10 1.461, H22 1.090, H23 1.093
C10: C9 1.461, C11 1.206
C11: C10 1.206, C12 1.460
C12: C11 1.460, H24 1.087, H25 1.088, H26 1.088

Double bonds: C1=C2, C4=O5
Triple bond: C10#C11

SMILES: C=CCC(=O)O[C@@H](C)CC#CC